Acidities (computed, isolated molecules, 298.15 K, from a machine-learned potential, ±2 kJ/mol)

CCNc1cccc(C(F)(F)F)c1:

| ion formed | atom | deprotonation enthalpy (kJ/mol) |
| --- | --- | --- |
| CC[N-]c1cccc(C(F)(F)F)c1 | N | 1485.8 |

O=C(Nc1cnns1)NC1CCCN1:

| ion formed | atom | deprotonation enthalpy (kJ/mol) |
| --- | --- | --- |
| O=C([N-]c1cnns1)NC1CCCN1 | N | 1386.4 |
| O=C([N-]C1CCCN1)Nc1cnns1 | N | 1421.0 |

CC(=O)OCC(=O)OCN:

| ion formed | atom | deprotonation enthalpy (kJ/mol) |
| --- | --- | --- |
| [CH2-]C(=O)OCC(=O)OCN | C | 1509.4 |
| CC(=O)O[CH-]C(=O)OCN | C | 1524.0 |

CS(=O)CN=C=N:

| ion formed | atom | deprotonation enthalpy (kJ/mol) |
| --- | --- | --- |
| CS(=O)[CH-]N=C=N | C | 1523.6 |
| [CH2-]S(=O)CN=C=N | C | 1530.6 |

CSCC(C)OC(=O)CC(F)F:

| ion formed | atom | deprotonation enthalpy (kJ/mol) |
| --- | --- | --- |
| CSCC(C)OC(=O)[CH-]C(F)F | C | 1461.9 |

CC(=O)C=C[N+](=O)[O-]:

| ion formed | atom | deprotonation enthalpy (kJ/mol) |
| --- | --- | --- |
| [CH2-]C(=O)C=C[N+](=O)[O-] | C | 1439.3 |